Distorted molecules: computed forces (eV/Å, ±0.009) and positions (Å); atoms in the order of the SMILES, hydrogens last

# C#CC[C@@H]1C(=O)N[C@H]1Cl

Energy above the relaxed shape: 0.147 eV

C1: force (-1.243, 0.668, 0.630); at (2.409, -1.205, 0.213)
C2: force (0.372, -0.365, -0.205); at (1.443, -0.738, 0.776)
C3: force (0.584, 0.698, 0.859); at (0.245, -0.219, 1.441)
C4: force (-1.106, -0.864, -0.407); at (-0.777, 0.335, 0.484)
C5: force (-0.482, -0.773, 2.480); at (-1.229, -0.671, -0.653)
O6: force (0.065, 0.089, -0.514); at (-1.710, -1.770, -0.614)
N7: force (0.261, 0.476, -2.484); at (-0.823, 0.182, -1.592)
C8: force (0.129, 1.010, -0.113); at (-0.306, 1.166, -0.700)
Cl9: force (0.002, -0.160, -0.050); at (-1.071, 2.791, -0.832)
H10: force (0.691, -0.328, -0.365); at (3.230, -1.593, -0.299)
H11: force (-0.085, -0.497, -0.446); at (0.542, 0.587, 2.153)
H12: force (-0.041, -0.039, -0.186); at (-0.206, -0.998, 2.060)
H13: force (0.571, -0.064, -0.273); at (-1.659, 0.750, 1.006)
H14: force (0.018, 0.178, 1.064); at (-0.797, 0.094, -2.621)
H15: force (0.264, -0.030, 0.013); at (0.753, 1.350, -0.784)

# [N-]=[N+]=C[C@@H]1CCC[C@H](C(N)=O)C1

Energy above the relaxed shape: 0.344 eV

N1: force (0.593, -0.065, 0.031); at (4.040, -0.147, 2.446)
N2: force (-0.636, 0.457, -0.130); at (2.969, -0.488, 2.271)
C3: force (0.392, 0.237, -0.071); at (1.714, -0.742, 2.070)
C4: force (-0.830, -1.289, -0.296); at (0.876, 0.075, 1.142)
C5: force (0.521, -0.991, -0.314); at (-0.434, 0.533, 1.826)
C6: force (-1.411, -0.013, -0.517); at (-1.275, 1.327, 0.865)
C7: force (0.523, -0.401, 1.910); at (-1.617, 0.548, -0.435)
C8: force (-0.432, -1.737, -1.196); at (-0.333, 0.106, -1.080)
C9: force (0.768, 0.779, -0.244); at (-0.700, -0.784, -2.299)
N10: force (-2.056, -3.448, -1.457); at (-0.206, -0.330, -3.493)
O11: force (-0.072, 0.114, 0.326); at (-1.349, -1.808, -2.239)
C12: force (-1.396, 0.176, 1.641); at (0.553, -0.726, -0.164)
H13: force (-0.368, -0.665, 0.307); at (1.368, -1.618, 2.550)
H14: force (0.722, 1.100, -0.134); at (1.418, 0.928, 0.827)
H15: force (0.010, 0.261, -0.256); at (-0.959, -0.370, 2.184)
H16: force (0.169, 0.359, 0.307); at (-0.204, 1.098, 2.713)
H17: force (0.175, -0.053, 0.032); at (-2.220, 1.626, 1.336)
H18: force (0.287, 0.247, -0.110); at (-0.778, 2.254, 0.607)
H19: force (0.133, 0.203, -0.094); at (-2.196, -0.350, -0.167)
H20: force (-0.359, 0.555, -0.495); at (-2.220, 1.125, -1.098)
H21: force (0.384, 0.829, -0.380); at (0.232, 0.944, -1.418)
H22: force (0.387, 1.088, 1.665); at (-0.417, -0.918, -4.345)
H23: force (1.418, 2.110, 0.002); at (0.344, 0.440, -3.622)
H24: force (0.339, 0.295, -0.119); at (-0.023, -1.630, 0.117)
H25: force (0.736, -0.146, -0.407); at (1.449, -1.043, -0.644)

# N=C(Cc1ccc(N)cc1)OC(F)(F)F

Energy above the relaxed shape: 2.032 eV

N1: force (-0.502, 0.663, 1.995); at (0.016, -1.231, -1.895)
C2: force (-0.816, -2.307, -3.505); at (-0.975, -1.321, -1.095)
C3: force (-4.896, 0.615, 2.713); at (-1.330, -0.712, 0.134)
C4: force (5.245, 2.981, 2.910); at (-0.395, 0.218, 0.650)
C5: force (-3.087, -3.578, -1.716); at (-0.351, 1.606, 0.384)
C6: force (3.286, 2.503, 2.069); at (0.590, 2.478, 0.711)
C7: force (1.417, -1.283, 0.205); at (1.634, 2.045, 1.526)
N8: force (0.476, -3.544, 1.585); at (2.674, 2.913, 1.957)
C9: force (3.313, 3.963, 1.480); at (1.700, 0.619, 1.862)
C10: force (-5.016, -2.121, -2.590); at (0.773, -0.203, 1.457)
O11: force (1.355, 0.191, -2.124); at (-2.094, -2.200, -1.398)
C12: force (1.784, -3.743, 3.133); at (-2.056, -2.857, -2.642)
F13: force (-1.707, 0.050, 0.471); at (-3.101, -3.639, -2.707)
F14: force (0.264, 0.422, 1.257); at (-1.023, -3.757, -2.761)
F15: force (-0.403, 3.753, -2.871); at (-1.958, -2.205, -3.689)
H16: force (-0.242, -0.393, -0.797); at (0.654, -0.580, -1.384)
H17: force (2.470, -1.174, -0.639); at (-2.426, -0.175, 0.106)
H18: force (0.622, 0.391, -0.698); at (-1.608, -1.498, 0.891)
H19: force (-1.001, 0.991, -0.689); at (-1.136, 1.863, -0.267)
H20: force (-0.683, -0.819, -0.292); at (0.644, 3.561, 0.488)
H21: force (0.240, 1.524, -1.151); at (2.832, 3.711, 1.433)
H22: force (-1.866, 1.115, -0.602); at (3.572, 2.406, 2.219)
H23: force (-0.751, 0.330, -0.543); at (2.559, 0.265, 2.476)
H24: force (0.501, -0.529, 0.398); at (0.760, -1.252, 1.661)

# COC/C=C\C=C/c1ccc(F)cc1

Energy above the relaxed shape: 0.600 eV

C1: force (1.437, 1.136, 1.182); at (-4.162, 0.220, 1.450)
O2: force (0.467, 0.576, -0.840); at (-4.442, 0.609, 0.147)
C3: force (1.080, -1.445, 1.903); at (-3.293, 1.150, -0.534)
C4: force (-1.632, -0.516, -1.250); at (-2.281, 0.043, -0.801)
C5: force (0.234, 0.872, 0.943); at (-1.007, -0.054, -0.452)
C6: force (2.167, 0.778, 1.077); at (-0.344, 0.879, 0.416)
C7: force (-3.854, 0.856, -0.450); at (1.020, 0.900, 0.717)
C8: force (3.232, -1.017, 1.529); at (2.004, 0.081, 0.120)
C9: force (-0.508, -0.799, -2.088); at (3.109, -0.312, 0.964)
C10: force (-1.020, 1.058, 0.389); at (4.127, -1.145, 0.454)
C11: force (-1.781, 0.421, -1.849); at (4.091, -1.485, -0.871)
F12: force (0.920, -0.610, -0.147); at (5.048, -2.235, -1.385)
C13: force (0.912, 0.738, 4.860); at (3.059, -1.080, -1.776)
C14: force (-0.972, 0.100, -1.811); at (2.063, -0.293, -1.205)
H15: force (-0.429, -0.797, -0.808); at (-3.784, 1.091, 2.089)
H16: force (-0.307, 0.005, -0.177); at (-3.380, -0.551, 1.526)
H17: force (-0.642, -0.441, 0.288); at (-5.075, -0.106, 1.888)
H18: force (-0.591, -0.043, -0.318); at (-2.788, 1.922, 0.078)
H19: force (-0.412, 0.650, -1.043); at (-3.656, 1.528, -1.446)
H20: force (-0.046, 0.435, 0.296); at (-2.665, -0.786, -1.416)
H21: force (0.404, -0.803, -0.428); at (-0.444, -0.902, -0.735)
H22: force (0.150, -0.304, -0.300); at (-0.946, 1.614, 0.962)
H23: force (0.295, -0.033, 0.230); at (1.307, 1.637, 1.446)
H24: force (0.037, 0.259, 0.777); at (3.113, -0.028, 1.984)
H25: force (0.416, -0.155, 0.396); at (4.940, -1.482, 1.052)
H26: force (0.096, -0.691, -2.641); at (3.087, -1.320, -2.760)
H27: force (0.351, -0.231, 0.281); at (1.277, 0.094, -1.870)

# FC(F)(F)O[C@@H]1N[C@@H]1[C@H]1CO1

Energy above the relaxed shape: 0.548 eV

F1: force (-0.015, 0.002, -0.001); at (3.085, -1.212, -1.329)
C2: force (0.034, 0.003, 0.028); at (2.463, -0.062, -1.158)
F3: force (-0.007, -0.013, -0.012); at (3.041, 0.583, -0.141)
F4: force (-0.006, 0.010, -0.019); at (2.642, 0.687, -2.246)
O5: force (-0.120, -0.137, -0.302); at (1.163, -0.323, -0.922)
C6: force (0.422, -0.142, 1.616); at (0.350, 0.819, -0.768)
N7: force (-5.505, 4.509, -7.084); at (0.315, 1.373, 0.618)
C8: force (1.123, -0.117, 0.770); at (-0.870, 0.614, 0.025)
C9: force (-0.078, -0.051, -0.193); at (-1.152, -0.712, 0.633)
C10: force (0.014, 0.014, -0.021); at (-2.377, -0.911, 1.405)
O11: force (-0.044, -0.062, 0.008); at (-2.264, -1.405, 0.068)
H12: force (0.079, 0.213, 0.183); at (0.387, 1.485, -1.617)
H13: force (4.027, -4.502, 4.825); at (0.794, 0.905, 1.209)
H14: force (0.102, 0.243, 0.193); at (-1.753, 1.180, -0.238)
H15: force (-0.018, 0.019, -0.006); at (-0.292, -1.336, 0.845)
H16: force (0.005, -0.004, 0.003); at (-2.406, -1.672, 2.173)
H17: force (-0.011, 0.013, 0.010); at (-3.061, -0.081, 1.526)

# C#C[C@@H](C=C)C[C@H](N)C=C

Energy above the relaxed shape: 0.399 eV

C1: force (-1.504, 0.470, -1.778); at (3.034, 0.120, 2.440)
C2: force (2.378, -0.517, 2.354); at (2.209, 0.358, 1.562)
C3: force (-2.543, 1.315, 0.136); at (1.226, 0.612, 0.564)
C4: force (-0.080, 2.012, -0.538); at (1.812, 0.894, -0.765)
C5: force (0.411, -1.329, -0.100); at (1.599, 2.022, -1.477)
C6: force (0.277, -1.325, -1.601); at (0.264, -0.579, 0.486)
C7: force (1.641, 1.351, 0.020); at (-0.975, -0.341, -0.411)
N8: force (-1.994, 0.635, -1.929); at (-1.683, 0.784, 0.173)
C9: force (-0.448, 0.052, -0.247); at (-1.700, -1.604, -0.622)
C10: force (-0.911, -1.372, -0.499); at (-2.979, -1.809, -0.331)
H11: force (0.196, -0.086, 0.286); at (3.795, -0.051, 3.147)
H12: force (0.974, -1.243, -0.518); at (0.585, 1.515, 0.893)
H13: force (0.782, -0.905, -0.482); at (2.517, 0.194, -1.110)
H14: force (-0.177, -0.104, 0.406); at (2.088, 2.188, -2.440)
H15: force (-0.326, 0.533, 0.250); at (0.883, 2.738, -1.149)
H16: force (-0.187, -0.084, 0.754); at (-0.075, -0.867, 1.459)
H17: force (-0.322, 0.890, 0.495); at (0.803, -1.480, 0.065)
H18: force (-0.217, -0.528, 0.503); at (-0.594, 0.053, -1.386)
H19: force (-0.222, -0.250, 0.803); at (-2.149, 0.492, 1.007)
H20: force (1.478, -0.231, 1.159); at (-2.496, 1.020, -0.480)
H21: force (0.090, -0.321, 0.052); at (-1.131, -2.369, -1.123)
H22: force (0.500, 0.884, 0.305); at (-3.457, -2.784, -0.583)
H23: force (0.206, 0.154, 0.168); at (-3.654, -1.067, 0.069)